**Computed electron affinities of radicals (isolated molecules, 298.15 K, from a machine-learned potential, ±3 kJ/mol)**

radical: anion; electron affinity (kJ/mol)
C=Cc1cccc(C(=O)OCC[NH])c1: C=Cc1cccc(C(=O)OCC[NH-])c1; 108.6
C=Cc1cccc(C(=O)O[CH]C(N)=O)c1: C=Cc1cccc(C(=O)O[CH-]C(N)=O)c1; 174.5
[CH2]C(=O)NCOC(=O)c1cccc(C=C)c1: C=Cc1cccc(C(=O)OCNC([CH2-])=O)c1; 184.8
C=Cc1cccc(C(=O)O[CH]C(=O)OC)c1: C=Cc1cccc(C(=O)O[CH-]C(=O)OC)c1; 186.3
C=Cc1cccc(C(=O)O[CH]C(C)=O)c1: C=Cc1cccc(C(=O)O[CH-]C(C)=O)c1; 201.0
[CH2]C(=O)COC(=O)c1cccc(C=C)c1: C=Cc1cccc(C(=O)OCC([CH2-])=O)c1; 212.4
[CH2]C(=O)Oc1cccc(C(=O)OCC=C)c1: C=CCOC(=O)c1cccc(OC([CH2-])=O)c1; 226.7
C=CCOC(=O)c1cccc([S])c1: C=CCOC(=O)c1cccc([S-])c1; 254.1
C=Cc1cccc(C(=O)OC[N]C(C)=O)c1: C=Cc1cccc(C(=O)OC[N-]C(C)=O)c1; 304.3
C=Cc1cccc(C(=O)OCC([NH])=O)c1: C=Cc1cccc(C(=O)OCC([NH-])=O)c1; 314.7